Calculated positions (Å) and forces (meV/Å, ±9), distorted molecules. Atoms in the order of the SMILES, hydrogens last

CC(=O)N/C=C/C=C/C=C/C(F)F:

Energy above the relaxed shape: 246 meV

atom x y z Fx Fy Fz
C1 -1.682 -5.230 0.597 -1126 -35 -1714
C2 -1.708 -3.787 0.993 -203 64 -246
O3 -2.406 -3.392 1.904 277 240 -48
N4 -0.901 -2.950 0.241 -1090 708 1559
C5 -0.816 -1.592 0.508 181 -161 133
C6 -0.030 -0.745 -0.166 718 -669 -1423
C7 0.074 0.646 0.108 293 878 151
C8 0.854 1.518 -0.575 404 135 -555
C9 0.934 2.949 -0.242 -1657 -2659 766
C10 1.636 3.806 -0.917 1638 1666 -1046
C11 1.687 5.230 -0.531 362 881 684
F12 2.985 5.639 -0.199 -980 -496 -442
F13 1.287 6.037 -1.554 181 -133 46
H14 -1.082 -5.770 1.272 787 -688 856
H15 -1.308 -5.396 -0.436 -125 153 674
H16 -2.711 -5.639 0.647 644 345 62
H17 -0.405 -3.296 -0.521 783 -756 -1187
H18 -1.398 -1.274 1.349 -261 37 224
H19 0.574 -1.110 -1.031 -500 158 730
H20 -0.496 1.025 0.950 -61 49 26
H21 1.465 1.183 -1.450 -590 179 861
H22 0.284 3.251 0.567 97 240 244
H23 2.250 3.509 -1.757 21 20 -32
H24 1.062 5.466 0.344 207 -156 -323

C=C/C=C(/C=O)C(F)(F)F:

Energy above the relaxed shape: 4070 meV

atom x y z Fx Fy Fz
C1 1.532 2.007 1.452 -3141 -5031 -14084
C2 0.632 0.883 1.033 3581 5826 14439
C3 0.294 0.502 -0.126 1185 -375 -6660
C4 -0.251 -0.591 -0.520 -3892 -4371 -4111
C5 -0.511 -0.813 -2.011 -1647 -72 -2088
O6 -0.097 -0.128 -2.929 593 -119 1117
C7 -1.147 -1.531 0.133 -377 -849 4777
F8 -1.001 -1.261 1.569 -382 -1573 -2446
F9 -2.462 -1.346 -0.053 892 -188 -520
F10 -0.872 -2.853 -0.120 -361 1963 507
H11 2.109 2.475 0.398 -1630 -998 3368
H12 1.815 2.343 2.273 2045 2408 7502
H13 0.187 0.398 2.062 923 975 -3082
H14 0.755 0.861 -1.024 462 1508 -285
H15 -1.362 -1.571 -2.387 1749 893 1566

O=[N+]([O-])/C=C\c1cccs1:

Energy above the relaxed shape: 1200 meV

atom x y z Fx Fy Fz
O1 -1.383 1.906 -0.729 -28 -21 31
N2 -0.456 2.297 -1.427 68 9 -36
O3 -0.474 3.324 -2.096 -15 2 2
C4 0.759 1.527 -1.500 24 74 -57
C5 1.060 0.395 -0.841 -517 859 -362
C6 0.407 -0.467 0.119 708 579 -785
C7 -0.812 -0.470 0.768 788 89 -488
C8 -0.963 -1.569 1.643 1498 -687 -297
C9 0.131 -2.393 1.659 1505 525 -1179
S10 1.592 -1.726 0.403 -4374 -1461 3369
H11 1.458 1.984 -2.180 -1 13 -12
H12 2.054 0.050 -1.106 -1 109 -72
H13 -1.557 0.287 0.614 57 47 -64
H14 -1.847 -1.742 2.236 45 -110 57
H15 0.274 -3.294 2.231 242 -27 -108

C=C(C)C/C(=N/CC#N)OC:

Energy above the relaxed shape: 860 meV

atom x y z Fx Fy Fz
C1 -2.144 -1.936 -0.166 2676 -1 -412
C2 -0.943 -1.402 -0.535 -2794 2180 361
C3 0.305 -2.134 -0.549 2388 3692 156
C4 -0.926 0.129 -1.009 -1418 -2935 -2025
C5 0.163 0.900 -0.504 852 691 3181
N6 1.263 1.101 -1.076 -1121 -1229 -2208
C7 2.301 1.748 -0.399 1072 753 -314
C8 2.925 0.908 0.612 -581 840 -815
N9 3.424 0.228 1.380 794 -1108 1238
O10 0.086 1.296 0.810 -566 58 1092
C11 -1.146 1.168 1.623 536 -1027 -1463
H12 -3.038 -1.373 -0.151 -749 359 39
H13 -2.118 -2.973 0.134 -442 -95 10
H14 0.132 -3.098 -0.284 -5 -2930 487
H15 1.043 -1.629 0.166 -936 -843 -563
H16 0.811 -1.953 -1.501 -82 -643 -142
H17 -0.722 0.030 -2.110 -622 394 797
H18 -1.927 0.543 -0.785 636 -56 -361
H19 3.053 1.982 -1.165 -4 180 504
H20 1.930 2.650 0.059 189 529 346
H21 -0.917 1.503 2.629 280 0 -170
H22 -1.491 0.086 1.636 307 1464 -59
H23 -1.850 1.849 1.148 -409 -270 324